**Conformers of NC(=O)[C@@]12OCO[C@@H]1CC[C@H]2OC(=O)c1ncc2nscc2n1 (computed, isolated molecules, atoms numbered as in the SMILES, hydrogens last, ±0.4 kJ/mol)**

conformer,shape,energy above the lowest (kJ/mol)
1,H24-N1-C2-O3 -14°; N1-C2-C4-O5 11°; C10-C11-O12-C13 -167°; C11-O12-C13-O14 5°; O12-C13-C15-N16 174°,0.0
2,H24-N1-C2-O3 -167°; N1-C2-C4-O5 11°; C10-C11-O12-C13 -167°; C11-O12-C13-O14 4°; O12-C13-C15-N16 -175°,0.3
3,H24-N1-C2-O3 -167°; N1-C2-C4-O5 11°; C10-C11-O12-C13 -167°; C11-O12-C13-O14 5°; O12-C13-C15-N16 -2°,0.7
4,H24-N1-C2-O3 161°; N1-C2-C4-O5 171°; C10-C11-O12-C13 -87°; C11-O12-C13-O14 2°; O12-C13-C15-N16 -171°,10.9
5,H24-N1-C2-O3 -6°; N1-C2-C4-O5 24°; C10-C11-O12-C13 -167°; C11-O12-C13-O14 -2°; O12-C13-C15-N16 141°,11.0